Heats of reaction, computed (isolated molecules, 298.15 K, ±1 kcal/mol)

{"reaction": "COCCc1cccc(Cc2ccccc2)c1 + ClCl -> COCCc1cccc(Cc2ccc(Cl)cc2)c1 + Cl", "heat_of_reaction_kcal_per_mol": -29.4}
{"reaction": "COCCc1cccc(Cc2ccccc2)c1 + O[N+](=O)[O-] -> COCCc1cccc(Cc2cccc([N+](=O)[O-])c2)c1 + O", "heat_of_reaction_kcal_per_mol": -30.5}
{"reaction": "O=S(=O)(COC(F)(F)F)c1n[nH]c(C(F)CCc2cccnc2)n1 + O[N+](=O)[O-] -> O=[N+]([O-])c1ccc(CCC(F)c2nc(S(=O)(=O)COC(F)(F)F)n[nH]2)cn1 + O", "heat_of_reaction_kcal_per_mol": -25.3}
{"reaction": "O=S(=O)(COC(F)(F)F)c1n[nH]c(C(F)CCc2cccnc2)n1 + ClCl -> O=S(=O)(COC(F)(F)F)c1n[nH]c(C(F)CCc2cccnc2Cl)n1 + Cl", "heat_of_reaction_kcal_per_mol": -29.0}
{"reaction": "c1ccc(Cc2nc3ccccc3[nH]2)cc1 + O[N+](=O)[O-] -> O=[N+]([O-])c1ccc2[nH]c(Cc3ccccc3)nc2c1 + O", "heat_of_reaction_kcal_per_mol": -31.8}
{"reaction": "c1ccc(Cc2nc3ccccc3[nH]2)cc1 + ClCl -> Clc1cccc2nc(Cc3ccccc3)[nH]c12 + Cl", "heat_of_reaction_kcal_per_mol": -30.1}